Calculated conformers of N[C@@H]1C[C@H]2C[C@@H](S(=O)(=O)c3nnco3)CC[C@H]2[C@@H]1N(O)CCO (gas phase, atoms numbered as in the SMILES, hydrogens last, ±0.1 kcal/mol):

{"conformer": "1", "shape": "H24-N1-C2-C3 175°; C5-C6-S7-O8 -56°; C6-S7-C10-N11 17°; C17-C18-N19-O20 -54°; C18-N19-O20-H40 -80°; C3 on C4 equatorial; S7 on C6 equatorial; C18 on C17 axial; hydrogen bond O20-H···N1 1.97 Å", "relative_energy_kcal_per_mol": 0.00}
{"conformer": "2", "shape": "H24-N1-C2-C3 175°; C5-C6-S7-O8 -47°; C6-S7-C10-N11 -1°; C17-C18-N19-O20 60°; C18-N19-O20-H40 -113°", "relative_energy_kcal_per_mol": 1.07}
{"conformer": "3", "shape": "H24-N1-C2-C3 84°; C5-C6-S7-O8 -47°; C6-S7-C10-N11 -5°; C17-C18-N19-O20 62°; C18-N19-O20-H40 -177°; hydrogen bond O20-H···O23 1.95 Å", "relative_energy_kcal_per_mol": 3.23}
{"conformer": "4", "shape": "H24-N1-C2-C3 63°; C5-C6-S7-O8 179°; C6-S7-C10-N11 -10°; C17-C18-N19-O20 -171°; C18-N19-O20-H40 80°; hydrogen bond O20-H···N1 2.05 Å", "relative_energy_kcal_per_mol": 4.06}
{"conformer": "5", "shape": "H24-N1-C2-C3 -52°; C5-C6-S7-O8 -47°; C6-S7-C10-N11 -1°; C17-C18-N19-O20 53°; C18-N19-O20-H40 68°; hydrogen bond O23-H···N1 2.06 Å", "relative_energy_kcal_per_mol": 4.32}